Bonds broken and formed (calculated, isolated molecules, 298.15 K, bond dissociation enthalpies in kcal/mol, ±0.5 kcal/mol)

c1nc2c([nH]1)CCN2 + chloromethane (CCl) -> methane (C) + Clc1nc2c([nH]1)CCN2; broken H-C in c1nc2c([nH]1)CCN2 116.4, C-Cl in chloromethane (CCl) 83.6; formed H-C in methane (C) 104.7, C-Cl in Clc1nc2c([nH]1)CCN2 98.9; ΔH 200.0 - 203.6 = -3.6 kcal/mol

c1nc2c([nH]1)OCC2 + hydrogen chloride (Cl) -> ClC1Cc2nc[nH]c2O1 + hydrogen ([H][H]); broken C-H in c1nc2c([nH]1)OCC2 95.6, Cl-H in hydrogen chloride (Cl) 103.0; formed C-Cl in ClC1Cc2nc[nH]c2O1 81.6, H-H in hydrogen ([H][H]) 104.1; ΔH 198.6 - 185.7 = 12.9 kcal/mol